# Reaction enthalpies from bond strengths, computed (isolated molecules, 298.15 K, bond dissociation enthalpies in kcal/mol, machine-learned potential, ±0.5 kcal/mol)

Cc1ccc(C#N)[nH]1 + chlorine, ClCl → hydrogen chloride, Cl + Cc1cc(Cl)c(C#N)[nH]1
Broken: H-C in Cc1ccc(C#N)[nH]1 120.4, Cl-Cl in chlorine, ClCl 57.8
Formed: H-Cl in hydrogen chloride, Cl 103.0, C-Cl in Cc1cc(Cl)c(C#N)[nH]1 101.2
ΔH = 178.2 - 204.2 = -26.0 kcal/mol

CC(C)C1CCN1 + water, O → CC(CO)C1CCN1 + hydrogen, [H][H]
Broken: C-H in CC(C)C1CCN1 101.8, O-H in water, O 118.6
Formed: C-O in CC(CO)C1CCN1 97.0, H-H in hydrogen, [H][H] 104.1
ΔH = 220.4 - 201.1 = 19.3 kcal/mol

C=COCC(=C)C + bromine, BrBr → C=C(C)COC=CBr + hydrogen bromide, Br
Broken: C-H in C=COCC(=C)C 113.8, Br-Br in bromine, BrBr 46.0
Formed: C-Br in C=C(C)COC=CBr 80.9, H-Br in hydrogen bromide, Br 87.2
ΔH = 159.8 - 168.1 = -8.3 kcal/mol